Conformers of C=C(CN)[C@H]1CCO[C@@](N)(C/C=N/O)C1, calculated (gas phase, atoms numbered as in the SMILES, hydrogens last, ±0.4 kJ/mol)

conformer	shape	energy above the lowest (kJ/mol)
1	C1-C2-C3-N4 -127°; C2-C3-N4-H20 68°; C1-C2-C5-C6 -119°; O8-C9-N10-H27 -72°; O8-C9-C11-C12 53°; C2 on C5 equatorial; N10 on C9 axial; C11 on C9 equatorial	0.0
2	C1-C2-C3-N4 -111°; C2-C3-N4-H20 -173°; C1-C2-C5-C6 -103°; O8-C9-N10-H27 -164°; O8-C9-C11-C12 -59°; C2 on C5 equatorial; N10 on C9 axial; C11 on C9 equatorial	3.6
3	C1-C2-C3-N4 -10°; C2-C3-N4-H20 -67°; C1-C2-C5-C6 -23°; O8-C9-N10-H27 59°; O8-C9-C11-C12 -58°; C2 on C5 equatorial; N10 on C9 axial; C11 on C9 equatorial	5.2
4	C1-C2-C3-N4 -121°; C2-C3-N4-H20 -172°; C1-C2-C5-C6 -49°; O8-C9-N10-H27 75°; O8-C9-C11-C12 57°; C2 on C5 equatorial; N10 on C9 axial; C11 on C9 equatorial	5.2
5	C1-C2-C3-N4 -6°; C2-C3-N4-H20 61°; C1-C2-C5-C6 108°; O8-C9-N10-H27 -168°; O8-C9-C11-C12 -58°; C2 on C5 equatorial; N10 on C9 axial; C11 on C9 equatorial	5.2